Conformers, calculated (isolated molecules, atoms numbered as in the SMILES, hydrogens last, from a machine-learned potential, ±0.1 kcal/mol)

COC/C(=N\O)NC(C)=O

| conformer | shape | relative energy (kcal/mol) |
| --- | --- | --- |
| 1 | C1-O2-C3-C4 179°; O2-C3-C4-N5 180°; C4-N5-O6-H16 179°; C3-C4-N7-C8 180°; C4-N7-C8-C9 0°; hydrogen bond N7-H···O2 2.04 Å | 0.00 |
| 2 | C1-O2-C3-C4 82°; O2-C3-C4-N5 -163°; C4-N5-O6-H16 178°; C3-C4-N7-C8 178°; C4-N7-C8-C9 -1°; hydrogen bond N7-H···O2 2.12 Å | 0.47 |
| 3 | C1-O2-C3-C4 -158°; O2-C3-C4-N5 -127°; C4-N5-O6-H16 178°; C3-C4-N7-C8 31°; C4-N7-C8-C9 177° | 1.99 |
| 4 | C1-O2-C3-C4 -180°; O2-C3-C4-N5 179°; C4-N5-O6-H16 180°; C3-C4-N7-C8 179°; C4-N7-C8-C9 -177°; hydrogen bond N7-H···O2 2.02 Å | 2.76 |
| 5 | C1-O2-C3-C4 -81°; O2-C3-C4-N5 161°; C4-N5-O6-H16 -179°; C3-C4-N7-C8 -176°; C4-N7-C8-C9 176°; hydrogen bond N7-H···O2 2.11 Å | 3.45 |

C=C(Cl)[C@@H]1CN(/C=N/O)CC[C@@H]1NC(=O)N(C)[C@@H]1CCC[C@@H](C)C1

| conformer | shape | relative energy (kcal/mol) |
| --- | --- | --- |
| 1 | C1-C2-C4-C5 33°; C5-N6-C7-N8 146°; C7-N8-O9-H31 177°; C11-C12-N13-C14 165°; C12-N13-C14-O15 -14°; N16 on C18 equatorial; C23 on C22 axial | 0.00 |
| 2 | C1-C2-C4-C5 33°; C5-N6-C7-N8 147°; C7-N8-O9-H31 178°; C11-C12-N13-C14 164°; C12-N13-C14-O15 -19° | 4.46 |
| 3 | C1-C2-C4-C5 -136°; C5-N6-C7-N8 8°; C7-N8-O9-H31 179°; C11-C12-N13-C14 77°; C12-N13-C14-O15 -7° | 4.52 |
| 4 | C1-C2-C4-C5 12°; C5-N6-C7-N8 -155°; C7-N8-O9-H31 -178°; C11-C12-N13-C14 171°; C12-N13-C14-O15 -13°; N16 on C18 equatorial; C23 on C22 axial | 5.51 |
| 5 | C1-C2-C4-C5 -123°; C5-N6-C7-N8 -8°; C7-N8-O9-H31 -179°; C11-C12-N13-C14 168°; C12-N13-C14-O15 -15° | 5.83 |

C=C(Cl)[C@@H]1CN(/C=N/O)CC[C@H]1NC(=O)N(C)[C@@H]1CCC[C@H](C)C1

| conformer | shape | relative energy (kcal/mol) |
| --- | --- | --- |
| 1 | C1-C2-C4-C5 -118°; C5-N6-C7-N8 -147°; C7-N8-O9-H31 -178°; C11-C12-N13-C14 -80°; C12-N13-C14-O15 11°; N16 on C18 equatorial; C23 on C22 equatorial | 0.00 |
| 2 | C1-C2-C4-C5 -115°; C5-N6-C7-N8 8°; C7-N8-O9-H31 177°; C11-C12-N13-C14 -81°; C12-N13-C14-O15 11°; N16 on C18 equatorial; C23 on C22 equatorial | 1.30 |
| 3 | C1-C2-C4-C5 116°; C5-N6-C7-N8 -160°; C7-N8-O9-H31 -178°; C11-C12-N13-C14 -160°; C12-N13-C14-O15 -10°; N16 on C18 equatorial; C23 on C22 equatorial | 7.83 |
| 4 | C1-C2-C4-C5 -119°; C5-N6-C7-N8 -147°; C7-N8-O9-H31 -178°; C11-C12-N13-C14 74°; C12-N13-C14-O15 -16° | 9.36 |

C=C(Cl)[C@@H]1CN(/C=N\O)CC[C@@H]1NC(=O)N(C)[C@@H]1CCC[C@@H](C)C1

| conformer | shape | relative energy (kcal/mol) |
| --- | --- | --- |
| 1 | C1-C2-C4-C5 131°; C5-N6-C7-N8 44°; C7-N8-O9-H31 178°; C11-C12-N13-C14 83°; C12-N13-C14-O15 -12°; N16 on C18 equatorial; C23 on C22 axial | 0.00 |
| 2 | C1-C2-C4-C5 132°; C5-N6-C7-N8 42°; C7-N8-O9-H31 178°; C11-C12-N13-C14 81°; C12-N13-C14-O15 -11°; N16 on C18 equatorial; C23 on C22 axial | 0.35 |
| 3 | C1-C2-C4-C5 -117°; C5-N6-C7-N8 -174°; C7-N8-O9-H31 -179°; C11-C12-N13-C14 76°; C12-N13-C14-O15 7°; N16 on C18 equatorial; C23 on C22 axial | 1.28 |
| 4 | C1-C2-C4-C5 38°; C5-N6-C7-N8 -173°; C7-N8-O9-H31 177°; C11-C12-N13-C14 165°; C12-N13-C14-O15 -13° | 2.14 |
| 5 | C1-C2-C4-C5 -125°; C5-N6-C7-N8 -169°; C7-N8-O9-H31 179°; C11-C12-N13-C14 73°; C12-N13-C14-O15 12° | 4.71 |

C=C(Cl)[C@@H]1CN(/C=N\O)CC[C@@H]1NC(=O)N(C)[C@@H]1CCC[C@H](C)C1

| conformer | shape | relative energy (kcal/mol) |
| --- | --- | --- |
| 1 | C1-C2-C4-C5 13°; C5-N6-C7-N8 33°; C7-N8-O9-H31 173°; C11-C12-N13-C14 82°; C12-N13-C14-O15 -11°; N16 on C18 equatorial; C23 on C22 equatorial | 0.00 |
| 2 | C1-C2-C4-C5 11°; C5-N6-C7-N8 176°; C7-N8-O9-H31 -179°; C11-C12-N13-C14 74°; C12-N13-C14-O15 12°; N16 on C18 equatorial; C23 on C22 equatorial | 0.03 |
| 3 | C1-C2-C4-C5 -124°; C5-N6-C7-N8 3°; C7-N8-O9-H31 173°; C11-C12-N13-C14 75°; C12-N13-C14-O15 -5°; N16 on C18 equatorial; C23 on C22 equatorial | 2.10 |
| 4 | C1-C2-C4-C5 24°; C5-N6-C7-N8 -46°; C7-N8-O9-H31 -178°; C11-C12-N13-C14 73°; C12-N13-C14-O15 6° | 3.93 |
| 5 | C1-C2-C4-C5 29°; C5-N6-C7-N8 -47°; C7-N8-O9-H31 -178°; C11-C12-N13-C14 79°; C12-N13-C14-O15 -5° | 4.11 |

N#CCSCc1ccco1

| conformer | shape | relative energy (kcal/mol) |
| --- | --- | --- |
| 1 | C2-C3-S4-C5 -56°; C3-S4-C5-C6 -56°; S4-C5-C6-C7 104° | 0.00 |
| 2 | C2-C3-S4-C5 58°; C3-S4-C5-C6 72°; S4-C5-C6-C7 104° | 1.15 |
| 3 | C2-C3-S4-C5 -81°; C3-S4-C5-C6 52°; S4-C5-C6-C7 -114° | 2.09 |
| 4 | C2-C3-S4-C5 81°; C3-S4-C5-C6 -55°; S4-C5-C6-C7 -86° | 2.28 |
| 5 | C2-C3-S4-C5 176°; C3-S4-C5-C6 -63°; S4-C5-C6-C7 107° | 2.91 |

17
N#CCSCc1ccco1 conformer 1, 0.00 kcal/mol
N 1.7013 2.3247 -1.7317
C 1.2286 2.2502 -0.6787
C 0.6259 2.0678 0.6374
S 1.5262 0.8564 1.6348
C 1.4528 -0.5590 0.4910
C 0.0792 -0.9276 0.0930
C -0.6256 -0.7242 -1.0506
C -1.9318 -1.2644 -0.8173
C -1.9148 -1.7470 0.4479
O -0.6975 -1.5493 1.0222
H 0.6482 3.0029 1.1924
H -0.4097 1.7566 0.5088
H 2.0385 -0.3272 -0.3965
H 1.9392 -1.3697 1.0310
H -0.2527 -0.2526 -1.9434
H -2.7630 -1.2929 -1.4984
H -2.6447 -2.2448 1.0582

17
N#CCSCc1ccco1 conformer 2, 1.15 kcal/mol
N 1.7818 -0.6657 3.2283
C 1.6269 -1.1787 2.2034
C 1.3782 -1.7902 0.9024
S -0.3771 -2.1596 0.6503
C -1.0801 -0.4943 0.8488
C -0.7977 0.4288 -0.2703
C -1.5442 0.8983 -1.3015
C -0.6844 1.7492 -2.0684
C 0.5164 1.7292 -1.4449
O 0.4705 0.9290 -0.3432
H 1.7491 -1.1331 0.1201
H 1.8964 -2.7449 0.8399
H -2.1532 -0.6570 0.9218
H -0.7327 -0.0867 1.7986
H -2.5768 0.6658 -1.4919
H -0.9313 2.3023 -2.9565
H 1.4583 2.2077 -1.6368

17
N#CCSCc1ccco1 conformer 3, 2.09 kcal/mol
N -1.0440 -1.5455 -1.8775
C -1.5783 -0.9890 -1.0157
C -2.2851 -0.2889 0.0551
S -1.9768 1.4938 0.0839
C -0.3686 1.5141 0.9395
C 0.6445 0.6181 0.3457
C 1.2515 -0.5060 0.8094
C 2.1054 -0.9636 -0.2436
C 1.9427 -0.0849 -1.2605
O 1.0614 0.8914 -0.9179
H -3.3565 -0.4103 -0.0925
H -2.0223 -0.7297 1.0155
H -0.0575 2.5575 0.8933
H -0.5131 1.2435 1.9839
H 1.1078 -0.9484 1.7797
H 2.7366 -1.8335 -0.2476
H 2.3522 -0.0185 -2.2506

17
N#CCSCc1ccco1 conformer 4, 2.28 kcal/mol
N -1.0506 0.4800 -2.4223
C -0.1910 1.0475 -1.8964
C 0.9002 1.7775 -1.2542
S 0.5066 2.3697 0.4103
C 0.7944 0.8477 1.3722
C 0.0279 -0.3296 0.9126
C -1.2182 -0.8013 1.1676
C -1.3866 -1.9598 0.3457
C -0.2315 -2.1020 -0.3449
O 0.6498 -1.1201 -0.0117
H 1.1252 2.6630 -1.8455
H 1.7891 1.1495 -1.2259
H 0.5019 1.1179 2.3849
H 1.8605 0.6258 1.3691
H -1.9319 -0.3667 1.8448
H -2.2531 -2.5915 0.2732
H 0.1073 -2.8076 -1.0794